## Computed conformers (gas phase, atoms numbered as in the SMILES, hydrogens last, ±0.1 kcal/mol)

### C=C[C@H](Br)N/C=C\c1ccccc1

conformer: shape, energy above the lowest (kcal/mol)
1: C1-C2-C3-Br4 131°; C2-C3-N5-C6 -169°; C3-N5-C6-C7 -148°; C6-C7-C8-C9 -135°, 0.00
2: C1-C2-C3-Br4 132°; C2-C3-N5-C6 -171°; C3-N5-C6-C7 -159°; C6-C7-C8-C9 143°, 0.09
3: C1-C2-C3-Br4 -107°; C2-C3-N5-C6 -174°; C3-N5-C6-C7 -157°; C6-C7-C8-C9 -38°, 0.72
4: C1-C2-C3-Br4 1°; C2-C3-N5-C6 -169°; C3-N5-C6-C7 -156°; C6-C7-C8-C9 142°, 1.42
5: C1-C2-C3-Br4 -5°; C2-C3-N5-C6 54°; C3-N5-C6-C7 147°; C6-C7-C8-C9 -46°, 1.99

### C=C[C@H](C#CC)N/C=C/C

1: C1-C2-C3-C4 2°; C2-C3-N7-C8 -170°; C3-N7-C8-C9 12°, 0.00
2: C1-C2-C3-C4 0°; C2-C3-N7-C8 -169°; C3-N7-C8-C9 -140°, 0.44
3: C1-C2-C3-C4 138°; C2-C3-N7-C8 -171°; C3-N7-C8-C9 12°, 0.92
4: C1-C2-C3-C4 -2°; C2-C3-N7-C8 69°; C3-N7-C8-C9 141°, 0.94
5: C1-C2-C3-C4 -112°; C2-C3-N7-C8 -85°; C3-N7-C8-C9 15°, 1.10